Isomers (computed, isolated molecules, 298.15 K)

C9H9BO3 (±1 kJ/mol)

isomer: relative enthalpy (kJ/mol)
O=C/C=C\c1cccc(B(O)O)c1: 16.3
O=C/C=C/c1cccc(B(O)O)c1: 0.0

C6H13NO4S (±0.9 kJ/mol)

COC/C(=N/CS(C)(=O)=O)OC: 12.6
COC/C(=N\CS(C)(=O)=O)OC: 0.0

C12H13N (±1 kJ/mol)

C#CC/N=C\CCc1ccccc1: 9.3
C#CC/N=C/CCc1ccccc1: 0.0

C8H16BNO4 (±1 kJ/mol)

C[C@@H]1CCN[C@H](B(O)OC(=O)O)CC1: 15.2
C[C@@H]1CCN[C@@H](B(O)OC(=O)O)CC1: 0.0

C4H8ClNO2S (±0.8 kJ/mol)

NS(=O)(=O)[C@H]1C[C@H](Cl)C1: 0.0
NS(=O)(=O)[C@H]1C[C@@H](Cl)C1: 1.1

C9H9F3O2 (±3 kJ/mol)

OC(O)Cc1ccc(C(F)(F)F)cc1: 6.5
OC(O)(CC(F)(F)F)c1ccccc1: 0.0
COC(=O)/C=C/C=C/C=C/C(F)(F)F: 136.2

C8H15NO3Si (±1 kJ/mol)

CO[C@@H]1C(=O)NC(=O)[C@@H]1[Si](C)(C)C: 0.0
CO[C@@H]1C(=O)NC(=O)[C@H]1[Si](C)(C)C: 0.3

C10H13N3 (±1 kJ/mol)

c1cnc2c(c1)[C@@H]1CCNC[C@H]1N2: 12.6
c1cnc2c(c1)[C@@H]1CCNC[C@@H]1N2: 0.0